**Calculated bond dissociation enthalpy by substituent (gas phase, 298.15 K, from a machine-learned potential, ±2 kJ/mol)**

substituent: molecule; product; bond dissociation enthalpy (kJ/mol)
- isopropyl: C#CCCCCCC(C)C; C#CCCC[CH2] + [CH2]C(C)C; 371
- vinyl: C#CCCCCCC=C; C#CCCC[CH2] + [CH2]C=C; 312
- ethyl: C#CCCCCCCC; C#CCCC[CH2] + [CH2]CC; 369
- methoxy: C#CCCCCCOC; C#CCCC[CH2] + [CH2]OC; 362
- cyano: C#CCCCCCC#N; C#CCCC[CH2] + [CH2]C#N; 350
- methyl: C#CCCCCCC; C#CCCC[CH2] + [CH2]C; 369
- carbamoyl: C#CCCCCCC(N)=O; C#CCCC[CH2] + [CH2]C(N)=O; 362
- tert-butyl: C#CCCCCCC(C)(C)C; C#CCCC[CH2] + [CH2]C(C)(C)C; 371
- methoxycarbonyl: C#CCCCCCC(=O)OC; C#CCCC[CH2] + [CH2]C(=O)OC; 361
- acetyl: C#CCCCCCC(C)=O; C#CCCC[CH2] + [CH2]C(C)=O; 352
- dimethylamino: C#CCCCCCN(C)C; C#CCCC[CH2] + [CH2]N(C)C; 338
- carboxy: C#CCCCCCC(=O)O; C#CCCC[CH2] + [CH2]C(=O)O; 360
- hydroxymethyl: C#CCCCCCCO; C#CCCC[CH2] + [CH2]CO; 372
- phenyl: C#CCCCCCc1ccccc1; C#CCCC[CH2] + [CH2]c1ccccc1; 324
- methylsulfonyl: C#CCCCCCS(C)(=O)=O; C#CCCC[CH2] + [CH2]S(C)(=O)=O; 388
- acetamido: C#CCCCCCNC(C)=O; C#CCCC[CH2] + [CH2]NC(C)=O; 349
- formyl: C#CCCCCCC=O; C#CCCC[CH2] + [CH2]C=O; 346
- nitro: C#CCCCCC[N+](=O)[O-]; C#CCCC[CH2] + [CH2][N+](=O)[O-]; 380
- aminomethyl: C#CCCCCCCN; C#CCCC[CH2] + [CH2]CN; 373
- bromo: C#CCCCCCBr; C#CCCC[CH2] + [CH2]Br; 375

- vinyl: C=CCNc1cccc(C#N)c1; [CH2]C=C + N#Cc1cccc([NH])c1; 254
- carboxy: N#Cc1cccc(NCC(=O)O)c1; N#Cc1cccc([NH])c1 + [CH2]C(=O)O; 297
- aminomethyl: N#Cc1cccc(NCCN)c1; N#Cc1cccc([NH])c1 + [CH2]CN; 327
- bromo: N#Cc1cccc(NCBr)c1; N#Cc1cccc([NH])c1 + [CH2]Br; 325
- methoxy: COCNc1cccc(C#N)c1; [CH2]OC + N#Cc1cccc([NH])c1; 319
- acetyl: CC(=O)CNc1cccc(C#N)c1; [CH2]C(C)=O + N#Cc1cccc([NH])c1; 297
- methoxycarbonyl: COC(=O)CNc1cccc(C#N)c1; [CH2]C(=O)OC + N#Cc1cccc([NH])c1; 301
- hydroxy: N#Cc1cccc(NCO)c1; N#Cc1cccc([NH])c1 + [CH2]O; 320
- mercapto: N#Cc1cccc(NCS)c1; N#Cc1cccc([NH])c1 + [CH2]S; 292
- amino: N#Cc1cccc(NCN)c1; N#Cc1cccc([NH])c1 + [CH2]N; 298
- ethynyl: C#CCNc1cccc(C#N)c1; C#C[CH2] + N#Cc1cccc([NH])c1; 260
- ethyl: CCCNc1cccc(C#N)c1; [CH2]CC + N#Cc1cccc([NH])c1; 317
- tert-butyl: CC(C)(C)CNc1cccc(C#N)c1; [CH2]C(C)(C)C + N#Cc1cccc([NH])c1; 318
- H: CNc1cccc(C#N)c1; [CH3] + N#Cc1cccc([NH])c1; 311
- cyclopropyl: N#Cc1cccc(NCC2CC2)c1; N#Cc1cccc([NH])c1 + [CH2]C1CC1; 308
- methyl: CCNc1cccc(C#N)c1; [CH2]C + N#Cc1cccc([NH])c1; 315
- dimethylamino: CN(C)CNc1cccc(C#N)c1; [CH2]N(C)C + N#Cc1cccc([NH])c1; 294
- acetamido: CC(=O)NCNc1cccc(C#N)c1; [CH2]NC(C)=O + N#Cc1cccc([NH])c1; 302
- fluoro: N#Cc1cccc(NCF)c1; N#Cc1cccc([NH])c1 + [CH2]F; 344
- methylthio: CSCNc1cccc(C#N)c1; [CH2]SC + N#Cc1cccc([NH])c1; 285

- fluoromethyl: FCC(Br)CCc1cccs1; FC[CH]CCc1cccs1 + [Br]; 300
- difluoromethyl: FC(F)C(Br)CCc1cccs1; FC(F)[CH]CCc1cccs1 + [Br]; 296
- 2-oxopropyl: CC(=O)CC(Br)CCc1cccs1; CC(=O)C[CH]CCc1cccs1 + [Br]; 299
- 4-fluorophenyl: Fc1ccc(C(Br)CCc2cccs2)cc1; Fc1ccc([CH]CCc2cccs2)cc1 + [Br]; 250
- phenoxy: BrC(CCc1cccs1)Oc1ccccc1; [Br] + [CH](CCc1cccs1)Oc1ccccc1; 294
- H: BrCCCc1cccs1; [Br] + [CH2]CCc1cccs1; 303